Geometry (computed, gas phase, Å, at the energy minimum)

C=CCc1ncccc1Br, C8H8BrN:

Rotational constants (GHz): 1.171, 0.884, 0.539

18
C=CCc1ncccc1Br C8H8BrN
H 2.797 1.330 -1.170
C -0.772 -1.295 0.384
C -1.221 -0.675 1.677
H 1.256 2.492 -2.772
H -0.089 -1.870 2.990
Br 2.383 -0.786 0.801
C -0.435 1.324 -2.140
C 0.897 1.711 -2.118
C -0.126 -0.262 -0.499
N -0.937 0.367 -1.359
H -1.149 -0.577 3.779
C 1.227 0.080 -0.417
H -1.136 1.798 -2.815
H -1.635 -1.677 -0.161
C 1.751 1.071 -1.232
C -0.798 -1.060 2.879
H -0.088 -2.117 0.585
H -1.924 0.145 1.587

C=CCc1ncccc1CCO, C10H13NO:

Rotational constants (GHz): 1.201, 0.850, 0.560

25
C=CCc1ncccc1CCO C10H13NO
C -0.103 -1.855 0.515
C 0.084 0.700 0.768
H 2.424 1.774 -2.861
H 2.081 1.252 1.172
H 1.961 -0.227 0.212
H 0.950 -1.933 0.780
H -2.603 -1.283 1.258
C -0.270 -2.243 -0.952
O 0.586 -1.525 -1.818
H 0.360 -0.590 -1.791
H 1.275 2.569 -0.866
H -0.004 -3.291 -1.082
C -1.732 1.964 1.402
C -0.657 -0.490 0.831
C 2.327 1.142 -1.990
C 1.705 1.575 -0.894
N -0.450 1.897 1.057
C -2.557 0.849 1.481
C 1.537 0.763 0.360
H 2.752 0.148 -2.042
C -2.001 -0.385 1.194
H -3.593 0.949 1.768
H -1.318 -2.123 -1.246
H -0.641 -2.590 1.118
H -2.113 2.952 1.629

C=CCc1ncccc1CF, C9H10FN:

Rotational constants (GHz): 1.340, 0.994, 0.614

21
C=CCc1ncccc1CF C9H10FN
H -0.359 3.279 1.897
H -2.282 -1.538 -2.903
C 0.055 2.391 1.438
H -0.944 -1.794 0.534
H 2.058 3.152 1.326
F 2.821 -1.103 -0.628
H -1.422 -2.626 -1.682
C 1.466 -1.162 -0.357
C -1.919 -0.692 -1.008
H -2.170 -0.659 1.110
C -1.868 -1.667 -1.913
H 1.303 -2.015 0.303
C -1.368 -0.799 0.385
C 1.882 1.157 0.530
H 2.923 1.055 0.263
N -0.806 1.394 1.213
C 1.001 0.114 0.284
H -2.374 0.258 -1.262
C -0.343 0.276 0.649
C 1.402 2.320 1.119
H 0.945 -1.340 -1.297

C=CCc1ncccc1OC, C9H11NO:

Rotational constants (GHz): 1.475, 1.009, 0.650

22
C=CCc1ncccc1OC C9H11NO
C -0.723 2.411 1.357
H 1.053 1.737 -1.962
C 2.750 -0.945 -1.409
H -2.470 -2.121 0.081
H -0.686 3.407 1.776
C 0.923 0.771 -1.475
H -2.107 1.644 2.802
O -0.658 -1.246 -0.429
C -0.746 -0.063 0.231
H -1.091 -2.548 1.127
H -1.181 -3.180 -0.531
N 0.033 2.199 0.271
C -1.399 -2.328 0.103
C 2.258 0.236 -1.040
C 0.028 0.993 -0.286
H -2.139 -0.622 1.780
H 3.715 -1.285 -1.062
C -1.530 0.160 1.352
C -1.513 1.430 1.926
H 2.824 0.871 -0.368
H 2.195 -1.599 -2.070
H 0.461 0.077 -2.175

C=CCc1ncccc1OC(F)(F)F, C9H8F3NO:

Rotational constants (GHz): 0.850, 0.635, 0.420

22
C=CCc1ncccc1OC(F)(F)F C9H8F3NO
C 0.150 -0.022 -0.830
H 3.691 1.099 1.482
C 2.301 0.926 -0.090
F -1.680 1.553 2.756
N 0.287 -0.697 -1.976
O -0.712 0.187 1.401
F -2.109 1.753 0.653
C -0.656 -0.517 0.194
H -1.932 -2.099 0.864
H 2.090 1.994 1.712
H 0.434 1.954 -0.039
C 0.953 1.240 -0.674
F -2.914 0.101 1.756
H -0.229 -2.356 -3.068
C 2.717 1.363 1.097
C -0.367 -1.851 -2.121
C -1.180 -2.404 -1.141
H -1.679 -3.346 -1.308
H 1.066 1.671 -1.668
C -1.842 0.886 1.630
C -1.325 -1.719 0.057
H 2.939 0.284 -0.687

C=Cc1cccnc1-c1ccc(N)cc1, C13H12N2:

Rotational constants (GHz): 1.236, 0.379, 0.301

27
C=Cc1cccnc1-c1ccc(N)cc1 C13H12N2
H -4.958 -1.485 0.930
C 1.501 1.258 1.201
H -1.751 0.192 -2.012
C -0.563 -0.924 0.940
C 1.683 0.880 -0.209
C -0.549 -0.319 -0.318
H 3.856 1.268 -2.791
C 2.494 1.375 2.088
H -1.721 -1.913 2.448
C -1.752 -0.249 -1.026
H -3.853 -0.666 -1.048
H 3.519 1.143 1.830
N 0.811 -0.052 -2.254
H -4.134 -1.953 2.298
N -4.110 -1.885 1.295
C 2.974 0.977 -2.240
H 0.358 -1.028 1.497
H 2.298 1.692 3.101
H 1.968 0.117 -3.938
C -1.737 -1.429 1.480
C 2.836 1.266 -0.894
C -2.930 -0.737 -0.486
H 0.485 1.456 1.519
C -2.939 -1.333 0.778
C 0.693 0.190 -0.939
C 1.921 0.333 -2.879
H 3.600 1.825 -0.372